Bond strengths (computed, gas phase, 298.15 K, from a machine-learned potential, ±0.4 kcal/mol)

**CC=C=C[SiH3]**

bond: radicals formed, bond dissociation enthalpy (kcal/mol)
- Si-H: CC=C=C[SiH2] + [H], 90.4
- C-H: [CH2]C=C=C[SiH3] + [H], 88.9
- C-H: C[C]=C=C[SiH3] + [H], 87.8
- C-H: CC=C=[C][SiH3] + [H], 82.7
- C-C: [CH3] + [CH]=C=C[SiH3], 80.5
- C-Si: [CH]=C=CC + [SiH3], 78.2

**CC=C=C[Si](C)(C)C**

- C-H: [CH2][Si](C)(C)C=C=CC + [H], 101.3
- C-Si: CC=C=C[Si](C)C + [CH3], 91.3
- C-H: [CH2]C=C=C[Si](C)(C)C + [H], 88.6
- C-H: C[C]=C=C[Si](C)(C)C + [H], 87.9
- C-Si: [CH]=C=CC + C[Si](C)C, 83.7
- C-H: CC=C=[C][Si](C)(C)C + [H], 82.2
- C-C: [CH3] + [CH]=C=C[Si](C)(C)C, 80.3

**CCC=C=CCCC#N**

- C-C: [CH2]CC=C=CCC + [C]#N, 121.5
- C-H: [CH2]CC=C=CCCC#N + [H], 101.0
- C-H: CCC=C=CC[CH]C#N + [H], 93.2
- C-H: CCC=C=[C]CCC#N + [H], 89.1
- C-H: CCC=C=C[CH]CC#N + [H], 87.9
- C-H: CC[C]=C=CCCC#N + [H], 87.6
- C-H: C[CH]C=C=CCCC#N + [H], 85.8
- C-C: [CH]=C=CCC + [CH2]CC#N, 80.7
- C-C: [CH2]C + [CH]=C=CCCC#N, 79.2
- C-C: [CH3] + [CH2]C=C=CCCC#N, 76.9
- C-C: [CH2]C=C=CCC + [CH2]C#N, 70.7

**CCC=C=CCF**

- C-H: [CH2]CC=C=CCF + [H], 102.0
- C-F: [CH2]C=C=CCC + [F], 99.1
- C-H: CCC=C=[C]CF + [H], 90.9
- C-H: CCC=C=C[CH]F + [H], 88.2
- C-H: CC[C]=C=CCF + [H], 88.1
- C-H: C[CH]C=C=CCF + [H], 86.3
- C-C: [CH]=C=CCC + [CH2]F, 80.6
- C-C: [CH2]C + [CH]=C=CCF, 79.6
- C-C: [CH3] + [CH2]C=C=CCF, 77.5